Calculated positions (Å), relaxed molecules. Atoms in the order of the SMILES, hydrogens last

atom x y z
C1 2.009 2.224 -1.213
C2 2.838 1.412 -0.564
C3 2.432 0.310 0.366
O4 1.004 0.297 0.459
C5 0.519 -0.523 1.420
C6 -0.788 -0.749 1.624
C7 -1.938 -0.217 0.901
C8 -1.838 0.627 -0.215
C9 -2.975 1.101 -0.848
C10 -4.241 0.741 -0.384
C11 -5.415 1.235 -1.041
N12 -6.364 1.636 -1.571
C13 -4.360 -0.105 0.720
C14 -3.219 -0.573 1.348
C15 2.954 -1.028 -0.106
C16 3.922 -1.644 0.576
C17 2.340 -1.582 -1.354
H18 2.395 2.992 -1.867
H19 0.938 2.147 -1.100
H20 3.910 1.510 -0.690
H21 2.844 0.518 1.360
H22 1.261 -1.004 2.045
H23 -1.009 -1.416 2.446
H24 -0.865 0.907 -0.583
H25 -2.888 1.752 -1.706
H26 -5.340 -0.386 1.077
H27 -3.314 -1.228 2.203
H28 4.328 -1.217 1.483
H29 4.336 -2.583 0.236
H30 2.449 -0.880 -2.183
H31 2.805 -2.526 -1.627
H32 1.272 -1.746 -1.214

SMILES: C=C[C@@H](O/C=C\c1ccc(C#N)cc1)C(=C)C

---

atom x y z
C1 -0.060 -2.538 -0.213
S2 -0.846 -0.980 0.179
O3 -0.775 -0.801 1.665
C4 0.486 0.088 -0.532
O5 0.259 0.231 -1.899
C6 0.527 1.409 0.246
O7 1.010 1.250 1.549
C8 -0.820 2.110 0.211
O9 -1.551 2.064 -0.754
H10 0.877 -2.604 0.336
H11 -0.738 -3.332 0.090
H12 0.105 -2.571 -1.290
H13 1.437 -0.423 -0.384
H14 -0.511 0.810 -1.991
H15 1.226 2.059 -0.289
H16 0.467 0.555 1.958
H17 -1.090 2.670 1.119

SMILES: C[S@@](=O)[C@@H](O)[C@H](O)C=O

---

atom x y z
N1 -2.135 -0.763 -1.041
C2 -1.179 -0.005 -1.609
O3 -0.508 -0.336 -2.569
C4 -0.957 1.359 -0.978
F5 -1.850 1.563 0.072
C6 0.469 1.492 -0.465
C7 0.835 0.432 0.524
C8 1.466 -0.756 0.273
C9 1.625 -1.558 1.436
C10 1.110 -0.961 2.552
S11 0.429 0.567 2.190
H12 -2.261 -1.700 -1.376
H13 -2.585 -0.461 -0.197
H14 -1.165 2.120 -1.730
H15 0.583 2.489 -0.040
H16 1.126 1.416 -1.330
H17 1.795 -1.040 -0.716
H18 2.101 -2.526 1.444
H19 1.099 -1.334 3.562

SMILES: NC(=O)[C@@H](F)Cc1cccs1